## Enthalpies of isomers (computed, gas phase, 298.15 K, ±0.8 kJ/mol)

### C5H9NO3

isomer: enthalpy above the lowest of these (kJ/mol)
NCOC(=O)/C=C/CO: 1
NCOC(=O)/C=C\CO: 0

### C6H10O4S

CC(=O)O/C=C/CS(C)(=O)=O: 3
CC(=O)O/C=C\CS(C)(=O)=O: 0